Calculated positions (Å), relaxed molecules. Atoms in the order of the SMILES, hydrogens last

CO/C=C\OO

Angles: C1–O2–C3 118°, O2–C3–C4 131°, C3–C4–O5 124°, C4–O5–O6 106°

atom,x (Å),y (Å),z (Å)
C1,-1.586,-0.476,0.262
O2,-1.146,0.659,1.006
C3,0.120,1.066,0.849
C4,1.161,0.493,0.226
O5,1.120,-0.757,-0.321
O6,1.172,-0.571,-1.799
H7,-2.658,-0.526,0.423
H8,-1.107,-1.382,0.621
H9,-1.367,-0.350,-0.796
H10,0.293,2.007,1.351
H11,2.106,1.017,0.178
H12,1.893,-1.180,-2.000

N#Cc1ccc([C@@H]2CC[C@@H](C(F)F)C2=O)cc1

Angles: N1–C2–C3 180°, C2–C3–C4 120°, C2–C3–C17 120°, C4–C3–C17 120°, C3–C4–C5 120°, C4–C5–C6 121°, C5–C6–C7 122°, C5–C6–C16 119°, C7–C6–C16 119°, C6–C7–C8 119°, C6–C7–C14 114°, C8–C7–C14 103°, C7–C8–C9 104°, C8–C9–C10 103°, C9–C10–C11 116°, C9–C10–C14 105°, C11–C10–C14 111°, C10–C11–F12 110°, C10–C11–F13 110°, F12–C11–F13 107°, C7–C14–C10 108°, C7–C14–O15 127°, C10–C14–O15 125°, C6–C16–C17 121°, C3–C17–C16 120°

atom,x (Å),y (Å),z (Å)
N1,-1.448,-5.740,-2.450
C2,-1.107,-4.724,-2.011
C3,-0.683,-3.466,-1.468
C4,-0.506,-3.324,-0.094
C5,-0.094,-2.103,0.425
C6,0.146,-1.015,-0.412
C7,0.593,0.314,0.127
C8,0.797,0.468,1.633
C9,0.845,1.986,1.840
C10,-0.262,2.503,0.924
C11,-0.068,3.891,0.374
F12,-0.037,4.794,1.389
F13,1.133,3.970,-0.263
C14,-0.343,1.481,-0.210
O15,-1.026,1.601,-1.193
C16,-0.030,-1.173,-1.791
C17,-0.442,-2.384,-2.318
H18,-0.686,-4.165,0.559
H19,0.047,-2.012,1.491
H20,1.534,0.593,-0.367
H21,-0.061,0.056,2.169
H22,1.691,-0.036,1.992
H23,1.808,2.377,1.509
H24,0.702,2.278,2.877
H25,-1.230,2.484,1.433
H26,-0.841,4.184,-0.332
H27,0.149,-0.336,-2.449
H28,-0.580,-2.500,-3.384